# Oxime formation with NO by substituent, computed (isolated molecules, 298.15 K, ±0.03 eV)

{"substituent": "chloro", "molecule": "O=C(CCl)c1cccs1", "product": "ON=C(CCl)c1cccs1 + O", "reaction_enthalpy_ev": -0.502}
{"substituent": "4-(trifluoromethyl)phenyl", "molecule": "O=C(Cc1ccc(C(F)(F)F)cc1)c1cccs1", "product": "ON=C(Cc1ccc(C(F)(F)F)cc1)c1cccs1 + O", "reaction_enthalpy_ev": -0.461}
{"substituent": "4-methylphenyl", "molecule": "Cc1ccc(CC(=O)c2cccs2)cc1", "product": "Cc1ccc(CC(=NO)c2cccs2)cc1 + O", "reaction_enthalpy_ev": -0.445}
{"substituent": "carboxy", "molecule": "O=C(O)CC(=O)c1cccs1", "product": "O=C(O)CC(=NO)c1cccs1 + O", "reaction_enthalpy_ev": -0.442}
{"substituent": "methylthio", "molecule": "CSCC(=O)c1cccs1", "product": "CSCC(=NO)c1cccs1 + O", "reaction_enthalpy_ev": -0.432}